A distorted molecule: calculated positions (Å), relaxed positions (Å), forces (kcal/mol/Å, ±0.2) and work on the way back, half of force times distance (kcal/mol); atoms in the order of the SMILES, hydrogens last

F/N=C\C=C\c1cccs1

atom	x (Å)	y (Å)	z (Å)	x0 (Å)	y0 (Å)	z0 (Å)	Fx (kcal/mol/Å)	Fy (kcal/mol/Å)	Fz (kcal/mol/Å)	work (kcal/mol)
F1	-2.896	1.127	2.924	-2.979	1.234	2.839	-38.7	90.6	-11.7	7.0
N2	-2.513	-0.071	3.308	-2.558	-0.028	3.317	-48.0	-12.9	73.4	1.1
C3	-1.638	-0.447	2.546	-1.660	-0.497	2.532	56.1	-103.5	-49.4	2.3
C4	-1.112	0.133	1.325	-1.108	0.097	1.336	74.2	-112.3	12.0	2.2
C5	-0.113	-0.595	0.658	-0.156	-0.548	0.637	-46.0	-9.2	54.7	0.2
C6	0.508	-0.043	-0.507	0.484	-0.073	-0.567	-68.8	48.1	50.5	-1.4
C7	1.402	-0.670	-1.154	1.454	-0.735	-1.283	146.8	-70.0	-129.5	14.4
C8	2.040	0.028	-2.447	1.894	-0.014	-2.421	-123.1	4.5	135.6	10.7
C9	1.307	1.118	-2.585	1.250	1.184	-2.552	-38.2	111.0	-41.1	4.1
S10	0.049	1.536	-1.138	0.112	1.442	-1.300	54.7	-30.9	-57.7	7.8
H11	-1.495	-1.539	2.840	-1.303	-1.467	2.860	19.9	32.1	-19.4	2.9
H12	-1.333	1.062	1.004	-1.483	1.062	1.032	-23.2	66.8	-18.4	1.5
H13	0.197	-1.669	1.049	0.187	-1.517	0.985	-14.2	57.0	-22.4	5.1
H14	1.773	-1.705	-1.003	1.832	-1.704	-0.991	-12.6	19.4	12.1	-0.3
H15	2.709	-0.321	-3.090	2.649	-0.364	-3.108	62.5	-37.1	-54.4	-0.6
H16	1.337	1.946	-3.514	1.384	1.929	-3.317	-1.5	-53.6	65.6	6.9

Sum of the work: 63.9 kcal/mol. Energy above the relaxed shape: 67.2 kcal/mol